Calculated tautomeric equilibria (gas phase, 298.15 K, ±0.4 kcal/mol)

tautomer A: tautomer B; ΔH (A to B) (kcal/mol); ΔG (A to B) (kcal/mol); B at equilibrium (%)
- CC(N)C(=O)NCN: C=C(N)C(O)NCN; 25.3; 26.2; <1
- CC(N)C(=O)NCN: CC(N)C(O)=NCN; 14.2; 14.2; <1
- CC(N)C(=O)NCN: CC(=N)C(O)NCN; 22.0; 22.0; <1
- CC(N)C(=O)NCN: CC(N)=C(O)NCN; 23.5; 24.0; <1
- CC(N)C(=O)NCO: CC(N)=C(O)NCO; 24.6; 24.4; <1
- CC(N)C(=O)NCO: C=C(N)C(O)NCO; 25.2; 25.6; <1
- CC(N)C(=O)NCO: CC(N)C(O)=NCO; 15.7; 15.9; <1
- CC(N)C(=O)NCO: CC(=N)C(O)NCO; 18.5; 18.6; <1
- CCC(N)C(=O)NCF: CCC(=N)C(O)NCF; 20.6; 21.2; <1
- CCC(N)C(=O)NCF: CCC(N)=C(O)NCF; 23.3; 23.3; <1
- CCC(N)C(=O)NCF: CC=C(N)C(O)NCF; 20.1; 20.1; <1
- CCC(N)C(=O)NCF: CCC(N)C(O)=NCF; 13.5; 13.6; <1
- CCC(N)C(=O)NCS: CC=C(N)C(O)NCS; 23.8; 23.5; <1
- CCC(N)C(=O)NCS: CCC(=N)C(O)NCS; 22.1; 21.9; <1
- CCC(N)C(=O)NCS: CCC(N)=C(O)NCS; 22.7; 22.5; <1
- CCC(N)C(=O)NCS: CCC(N)C(O)=NCS; 13.5; 13.5; <1